# Calculated tautomers (gas phase, 298.15 K, machine-learned potential, ±2 kJ/mol)

{"tautomer_a": "C=C(O)CS(=O)(=O)NCC(F)(F)F", "tautomer_b": "CC(=O)CS(=O)(=O)NCC(F)(F)F", "delta_h_a_to_b_kj_per_mol": -42, "delta_g_a_to_b_kj_per_mol": -45}
{"tautomer_a": "CC(O)=CS(=O)(=O)NCC(F)(F)F", "tautomer_b": "CC(=O)CS(=O)(=O)NCC(F)(F)F", "delta_h_a_to_b_kj_per_mol": -16, "delta_g_a_to_b_kj_per_mol": -17}
{"tautomer_a": "C=C(O)CS(=O)(=O)NC=C(N)O", "tautomer_b": "CC(=O)CS(=O)(=O)NCC(N)=O", "delta_h_a_to_b_kj_per_mol": -131, "delta_g_a_to_b_kj_per_mol": -134}
{"tautomer_a": "CC(O)=CS(=O)(=O)NC=C(N)O", "tautomer_b": "CC(=O)CS(=O)(=O)NCC(N)=O", "delta_h_a_to_b_kj_per_mol": -117, "delta_g_a_to_b_kj_per_mol": -118}
{"tautomer_a": "C=C(O)CS(=O)(=O)NCC(=N)O", "tautomer_b": "CC(=O)CS(=O)(=O)NCC(N)=O", "delta_h_a_to_b_kj_per_mol": -99, "delta_g_a_to_b_kj_per_mol": -101}
{"tautomer_a": "CC(=O)CS(=O)(=O)NC=C(N)O", "tautomer_b": "CC(=O)CS(=O)(=O)NCC(N)=O", "delta_h_a_to_b_kj_per_mol": -91, "delta_g_a_to_b_kj_per_mol": -92}
{"tautomer_a": "CC(O)=CS(=O)(=O)NC=CO", "tautomer_b": "CC(=O)CS(=O)(=O)NCC=O", "delta_h_a_to_b_kj_per_mol": -46, "delta_g_a_to_b_kj_per_mol": -49}
{"tautomer_a": "C=C(O)CS(=O)(=O)NC=CO", "tautomer_b": "CC(=O)CS(=O)(=O)NCC=O", "delta_h_a_to_b_kj_per_mol": -64, "delta_g_a_to_b_kj_per_mol": -67}
{"tautomer_a": "C=C(O)CS(=O)(=O)NCC=O", "tautomer_b": "CC(=O)CS(=O)(=O)NCC=O", "delta_h_a_to_b_kj_per_mol": -43, "delta_g_a_to_b_kj_per_mol": -44}
{"tautomer_a": "CC(O)=CS(=O)(=O)NCC=O", "tautomer_b": "CC(=O)CS(=O)(=O)NCC=O", "delta_h_a_to_b_kj_per_mol": -15, "delta_g_a_to_b_kj_per_mol": -16}
{"tautomer_a": "C=C(O)CS(=O)(=O)NCCN", "tautomer_b": "CC(=O)CS(=O)(=O)NCCN", "delta_h_a_to_b_kj_per_mol": -44, "delta_g_a_to_b_kj_per_mol": -48}
{"tautomer_a": "CC(O)=CS(=O)(=O)NCCN", "tautomer_b": "CC(=O)CS(=O)(=O)NCCN", "delta_h_a_to_b_kj_per_mol": -25, "delta_g_a_to_b_kj_per_mol": -26}
{"tautomer_a": "C=C(O)CS(=O)(=O)NCCO", "tautomer_b": "CC(=O)CS(=O)(=O)NCCO", "delta_h_a_to_b_kj_per_mol": -53, "delta_g_a_to_b_kj_per_mol": -52}
{"tautomer_a": "CC(O)=CS(=O)(=O)NCCO", "tautomer_b": "CC(=O)CS(=O)(=O)NCCO", "delta_h_a_to_b_kj_per_mol": -30, "delta_g_a_to_b_kj_per_mol": -28}
{"tautomer_a": "C=C(O)CS(=O)(=O)NCCc1ccccc1", "tautomer_b": "CC(=O)CS(=O)(=O)NCCc1ccccc1", "delta_h_a_to_b_kj_per_mol": -38, "delta_g_a_to_b_kj_per_mol": -42}
{"tautomer_a": "CC(O)=CS(=O)(=O)NCCc1ccccc1", "tautomer_b": "CC(=O)CS(=O)(=O)NCCc1ccccc1", "delta_h_a_to_b_kj_per_mol": -19, "delta_g_a_to_b_kj_per_mol": -21}
{"tautomer_a": "CC(O)=CS(=O)(=O)NCCl", "tautomer_b": "CC(=O)CS(=O)(=O)NCCl", "delta_h_a_to_b_kj_per_mol": -18, "delta_g_a_to_b_kj_per_mol": -19}
{"tautomer_a": "C=C(O)CS(=O)(=O)NCCl", "tautomer_b": "CC(=O)CS(=O)(=O)NCCl", "delta_h_a_to_b_kj_per_mol": -40, "delta_g_a_to_b_kj_per_mol": -42}
{"tautomer_a": "CC(O)=CS(=O)(=O)NCN", "tautomer_b": "CC(=O)CS(=O)(=O)NCN", "delta_h_a_to_b_kj_per_mol": -24, "delta_g_a_to_b_kj_per_mol": -25}
{"tautomer_a": "C=C(O)CS(=O)(=O)NCN", "tautomer_b": "CC(=O)CS(=O)(=O)NCN", "delta_h_a_to_b_kj_per_mol": -40, "delta_g_a_to_b_kj_per_mol": -45}